## Calculated conformers (gas phase, atoms numbered as in the SMILES, hydrogens last, ±0.4 kJ/mol)

### c1cc(CN[C@@]23CN[C@@H]4CC[C@@H]4[C@@H]2CCSC3)ccn1

conformer: shape, relative energy (kJ/mol)
1: C2-C3-C4-N5 145°; C3-C4-N5-C6 172°; C4-N5-C6-C7 -77°; N5 on C6 equatorial; C17 on C6 axial; C10 on C9 equatorial; C11 on C12 axial; C14 on C13 equatorial; N5 on C6 axial; C7 on C6 equatorial; C12 on C13 axial, 0.0
2: C2-C3-C4-N5 -57°; C3-C4-N5-C6 -177°; C4-N5-C6-C7 71°; N5 on C6 equatorial; C17 on C6 axial; C10 on C9 equatorial; C11 on C12 axial; C14 on C13 equatorial; N5 on C6 axial; C7 on C6 equatorial; C12 on C13 axial, 7.1
3: C2-C3-C4-N5 -59°; C3-C4-N5-C6 -62°; C4-N5-C6-C7 80°; N5 on C6 equatorial; C17 on C6 axial; C10 on C9 equatorial; C11 on C12 axial; C14 on C13 equatorial; N5 on C6 axial; C7 on C6 equatorial; C12 on C13 axial, 10.9
4: C2-C3-C4-N5 -66°; C3-C4-N5-C6 177°; C4-N5-C6-C7 62°, 15.6

### c1cc(CN[C@@]23CN[C@@H]4CC[C@@H]4[C@H]2CCSC3)ccn1

1: C2-C3-C4-N5 -138°; C3-C4-N5-C6 -170°; C4-N5-C6-C7 74°, 0.0
2: C2-C3-C4-N5 151°; C3-C4-N5-C6 -106°; C4-N5-C6-C7 56°, 2.9
3: C2-C3-C4-N5 156°; C3-C4-N5-C6 -107°; C4-N5-C6-C7 57°, 3.0
4: C2-C3-C4-N5 -28°; C3-C4-N5-C6 167°; C4-N5-C6-C7 -74°, 5.9
5: C2-C3-C4-N5 -116°; C3-C4-N5-C6 56°; C4-N5-C6-C7 45°, 8.9

### c1cc(CN[C@@]23CN[C@H]4CC[C@@H]4[C@H]2CCSC3)ccn1

1: C2-C3-C4-N5 72°; C3-C4-N5-C6 173°; C4-N5-C6-C7 44°; N5 on C6 axial; C17 on C6 equatorial; C10 on C9 equatorial; C11 on C12 equatorial; C14 on C13 equatorial; N5 on C6 axial; C7 on C6 equatorial; C12 on C13 equatorial, 0.0
2: C2-C3-C4-N5 53°; C3-C4-N5-C6 64°; C4-N5-C6-C7 32°; N5 on C6 axial; C17 on C6 equatorial; C10 on C9 equatorial; C11 on C12 equatorial; C14 on C13 equatorial; N5 on C6 axial; C7 on C6 equatorial; C12 on C13 equatorial, 0.1
3: C2-C3-C4-N5 79°; C3-C4-N5-C6 169°; C4-N5-C6-C7 44°; N5 on C6 axial; C17 on C6 equatorial; C10 on C9 equatorial; C11 on C12 equatorial; C14 on C13 equatorial; N5 on C6 axial; C7 on C6 equatorial; C12 on C13 equatorial, 0.3
4: C2-C3-C4-N5 120°; C3-C4-N5-C6 -173°; C4-N5-C6-C7 71°; N5 on C6 axial; C17 on C6 equatorial; C10 on C9 equatorial; C11 on C12 equatorial; C14 on C13 equatorial; N5 on C6 axial; C7 on C6 equatorial; C12 on C13 equatorial, 7.6

### c1cc(CNC2C[C@@H]3CCC[C@H]3C2)c2nccnc2c1

1: C2-C3-C4-N5 114°; C3-C4-N5-C6 -55°; C4-N5-C6-C7 177°, 0.0
2: C2-C3-C4-N5 -110°; C3-C4-N5-C6 -179°; C4-N5-C6-C7 -70°, 3.6
3: C2-C3-C4-N5 109°; C3-C4-N5-C6 177°; C4-N5-C6-C7 -163°, 3.9
4: C2-C3-C4-N5 -109°; C3-C4-N5-C6 -179°; C4-N5-C6-C7 -172°, 5.4